**Conformers of COC(=O)[C@H]1C[C@H]1C(F)(F)F (computed, isolated molecules, atoms numbered as in the SMILES, hydrogens last, ±0.4 kJ/mol)**

conformer: shape, relative energy (kJ/mol)
1: C1-O2-C3-O4 -1°; O2-C3-C5-C6 169°; C6-C7-C8-F9 -114°, 0.0
2: C1-O2-C3-O4 -177°; O2-C3-C5-C6 -166°; C6-C7-C8-F9 -89°, 29.8